## Bond dissociation enthalpies, computed (isolated molecules, 298.15 K, machine-learned potential, ±2 kJ/mol)

### COC(=O)c1ccc(Cl)cn1

| bond | radicals formed | bond dissociation enthalpy (kJ/mol) |
| --- | --- | --- |
| C-O | methyl radical ([CH3]) + [O]C(=O)c1ccc(Cl)cn1 | 368 |
| C-O | methoxy radical (C[O]) + O=[C]c1ccc(Cl)cn1 | 422 |
| C-C | CO[C]=O + Clc1cc[c]nc1 | 423 |
| C-Cl | COC(=O)c1cc[c]cn1 + chlorine atom ([Cl]) | 404 |
| C-H | [CH2]OC(=O)c1ccc(Cl)cn1 + hydrogen atom ([H]) | 415 |
| C-H | COC(=O)c1[c]cc(Cl)cn1 + hydrogen atom ([H]) | 481 |
| C-H | COC(=O)c1c[c]c(Cl)cn1 + hydrogen atom ([H]) | 478 |
| C-H | COC(=O)c1ccc(Cl)[c]n1 + hydrogen atom ([H]) | 455 |

### CC(=O)CC(=O)N(C)CCN

| bond | radicals formed | bond dissociation enthalpy (kJ/mol) |
| --- | --- | --- |
| C-C | methyl radical ([CH3]) + CN(CCN)C(=O)C[C]=O | 367 |
| C-C | acetyl radical (C[C]=O) + [CH2]C(=O)N(C)CCN | 342 |
| C-C | [CH2]C(C)=O + CN([C]=O)CCN | 339 |
| C-N | CC(=O)C[C]=O + C[N]CCN | 388 |
| C-N | CC(=O)CC(=O)[N]CCN + methyl radical ([CH3]) | 373 |
| C-N | C[N]C(=O)CC(C)=O + [CH2]CN | 391 |
| C-C | [CH2]N(C)C(=O)CC(C)=O + [CH2]N | 323 |
| C-N | [CH2]CN(C)C(=O)CC(C)=O + amino radical ([NH2]) | 368 |
| C-H | [CH2]C(=O)CC(=O)N(C)CCN + hydrogen atom ([H]) | 409 |
| C-H | CC(=O)[CH]C(=O)N(C)CCN + hydrogen atom ([H]) | 397 |
| C-H | [CH2]N(CCN)C(=O)CC(C)=O + hydrogen atom ([H]) | 394 |
| C-H | CC(=O)CC(=O)N(C)[CH]CN + hydrogen atom ([H]) | 397 |
| C-H | CC(=O)CC(=O)N(C)C[CH]N + hydrogen atom ([H]) | 379 |
| N-H | CC(=O)CC(=O)N(C)CC[NH] + hydrogen atom ([H]) | 424 |

### OCc1cc(C2CC2)ccn1

| bond | radicals formed | bond dissociation enthalpy (kJ/mol) |
| --- | --- | --- |
| C-O | hydroxyl radical ([OH]) + [CH2]c1cc(C2CC2)ccn1 | 356 |
| C-C | [CH2]O + [c]1cc(C2CC2)ccn1 | 410 |
| C-C | OCc1c[c]ccn1 + [CH]1CC1 | 475 |
| O-H | [O]Cc1cc(C2CC2)ccn1 + hydrogen atom ([H]) | 445 |
| C-H | O[CH]c1cc(C2CC2)ccn1 + hydrogen atom ([H]) | 334 |
| C-H | OCc1[c]c(C2CC2)ccn1 + hydrogen atom ([H]) | 472 |
| C-H | OCc1cc([C]2CC2)ccn1 + hydrogen atom ([H]) | 414 |
| C-H | OCc1cc(C2[CH]C2)ccn1 + hydrogen atom ([H]) | 454 |
| C-H | OCc1cc(C2CC2)[c]cn1 + hydrogen atom ([H]) | 474 |
| C-H | OCc1cc(C2CC2)c[c]n1 + hydrogen atom ([H]) | 453 |